**Effects of one substituent (calculated, isolated molecules, 298.15 K, from a machine-learned potential, ±2 kJ/mol)**

Bond dissociation enthalpy:

substituent	molecule	product	bond dissociation enthalpy (kJ/mol)
ethyl	CCCNc1cccc(NC(C)=O)c1	CCC[N]c1cccc(NC(C)=O)c1 + [H]	370
methyl	CCNc1cccc(NC(C)=O)c1	CC[N]c1cccc(NC(C)=O)c1 + [H]	372
methylthio	CSCNc1cccc(NC(C)=O)c1	CSC[N]c1cccc(NC(C)=O)c1 + [H]	373
acetyl	CC(=O)CNc1cccc(NC(C)=O)c1	CC(=O)C[N]c1cccc(NC(C)=O)c1 + [H]	382
chloro	CC(=O)Nc1cccc(NCCl)c1	CC(=O)Nc1cccc([N]CCl)c1 + [H]	389

Deprotonation enthalpy:

substituent	molecule	product	deprotonation enthalpy (kJ/mol)
carboxy	O=C(O)CNCC(=O)O	O=C(O)[CH-]NCC(=O)O	1472
cyano	N#CCNCC(=O)O	N#CCN[CH-]C(=O)O	1488
nitro	O=C(O)CNC[N+](=O)[O-]	O=C(O)[CH-]NC[N+](=O)[O-]	1495
methylthio	CSCNCC(=O)O	CSCN[CH-]C(=O)O	1520
cyclopropyl	O=C(O)CNCC1CC1	O=C(O)[CH-]NCC1CC1	1534

Proton affinity:

substituent	molecule	product	proton affinity (kJ/mol)
nitro	CC(=O)OC(C[N+](=O)[O-])C1CC1	CC(=[OH+])OC(C[N+](=O)[O-])C1CC1	828
trifluoromethyl	CC(=O)OC(CC(F)(F)F)C1CC1	CC(=[OH+])OC(CC(F)(F)F)C1CC1	837
chloromethyl	CC(=O)OC(CCCl)C1CC1	CC(=[OH+])OC(CCCl)C1CC1	844
H	CC(=O)OC(C)C1CC1	CC(=[OH+])OC(C)C1CC1	850
2-hydroxyethyl	CC(=O)OC(CCCO)C1CC1	CC(=[OH+])OC(CCCO)C1CC1	872